**Computed vibrations of CCCc1ccnnc1[C@H](CCc1ccc(CO)cc1)C(C)(C)C, C21H30N2O (isolated molecules, harmonic)**

Frequencies (harmonic, cm-1): 26, 33, 39, 53, 56, 76, 82, 100, 105, 123, 126, 133, 181, 204, 219, 222, 247, 251, 255, 270, 285, 288, 295, 303, 325, 335, 346, 366, 386, 397, 418, 420, 435, 454, 467, 500, 522, 584, 594, 614, 649, 663, 714, 740, 750, 771, 793, 809, 822, 842, 848, 854, 856, 889, 905, 935, 941, 949, 953, 961, 966, 985, 986, 987, 1004, 1031, 1035, 1043, 1046, 1053, 1069, 1083, 1092, 1105, 1126, 1129, 1147, 1169, 1187, 1200, 1207, 1215, 1234, 1239, 1249, 1252, 1262, 1267, 1272, 1275, 1282, 1316, 1321, 1337, 1346, 1349, 1367, 1384, 1385, 1393, 1401, 1403, 1411, 1417, 1430, 1447, 1454, 1468, 1472, 1482, 1489, 1490, 1495, 1500, 1504, 1507, 1509, 1518, 1518, 1526, 1526, 1557, 1592, 1623, 1627, 1664, 3016, 3022, 3023, 3025, 3028, 3030, 3033, 3035, 3041, 3055, 3061, 3064, 3066, 3080, 3095, 3100, 3102, 3104, 3105, 3110, 3112, 3115, 3133, 3157, 3171, 3176, 3185, 3187, 3222, 3834
Zero-point energy: 1242 kJ/mol
Entropy at 298.15 K (vibrations below 60 cm^-1 counted as 60): 687.8 J/(mol K)
Rotational constants (GHz): 0.360, 0.194, 0.181